Computed positions (pm), a relaxed molecule. Atoms in the order of the SMILES, hydrogens last

13
C5H3NO4
C 86.2 154.0 150.7
C 86.1 120.4 35.0
C 75.7 73.1 -102.5
C -50.2 -8.7 -124.0
O -97.9 -32.7 -231.4
C -124.4 -58.7 1.4
O -233.1 -31.0 37.1
N -41.7 -163.8 78.2
O 57.6 -202.0 17.3
O -80.2 -199.3 187.0
H 88.4 184.7 252.4
H 73.7 155.5 -173.6
H 160.1 8.9 -127.7

SMILES: C#CCC(=O)C(=O)[N+](=O)[O-]